Reaction enthalpies from bond strengths (computed, gas phase, 298.15 K, bond dissociation enthalpies in kcal/mol, machine-learned potential, ±0.5 kcal/mol)

COCCC(=O)NO + Cl (hydrogen chloride) -> O=C(CCOCCl)NO + [H][H] (hydrogen)
Broken: C-H in COCCC(=O)NO 97.3, Cl-H in Cl (hydrogen chloride) 103.0
Formed: C-Cl in O=C(CCOCCl)NO 83.6, H-H in [H][H] (hydrogen) 104.1
ΔH = 200.3 - 187.7 = 12.6 kcal/mol